# Vibrations, calculated (gas phase, harmonic)

## NCC=C=CC(F)F, C5H7F2N

Harmonic vibrations (cm^-1): 43, 67, 99, 147, 207, 283, 364, 412, 438, 498, 590, 690, 734, 856, 873, 913, 923, 1076, 1085, 1107, 1151, 1164, 1186, 1271, 1348, 1377, 1394, 1396, 1478, 1494, 1670, 2031, 3044, 3082, 3115, 3147, 3174, 3505, 3587
Zero-point energy: 305 kJ/mol
Entropy at 298.15 K (vibrations below 60 cm^-1 counted as 60): 390.7 J/(mol K)
Rotational constants (GHz): 4.372, 0.901, 0.787

## NCC=C=CCCl, C5H8ClN

Harmonic vibrations (cm^-1): 37, 71, 131, 164, 212, 277, 337, 387, 533, 660, 683, 767, 839, 879, 898, 922, 942, 1049, 1123, 1162, 1184, 1194, 1277, 1304, 1370, 1393, 1458, 1491, 1494, 1670, 2024, 3041, 3078, 3097, 3142, 3157, 3171, 3501, 3581
Zero-point energy: 321 kJ/mol
Entropy at 298.15 K (vibrations below 60 cm^-1 counted as 60): 383.5 J/(mol K)
Rotational constants (GHz): 3.986, 0.980, 0.828